Geometry of C[C@H](c1ccncc1)P(C)C, C9H14NP, calculated (gas phase, Å, at the energy minimum):

25
C[C@H](c1ccncc1)P(C)C C9H14NP
C -1.4691 -1.6804 0.3205
C -0.5884 -0.5625 -0.2405
C 0.7917 -0.5755 0.3534
C 1.9277 -0.6369 -0.4489
C 3.1857 -0.6217 0.1420
N 3.3881 -0.5494 1.4591
C 2.2948 -0.4893 2.2252
C 0.9974 -0.4979 1.7308
P -1.3691 1.0999 0.0769
C -2.7575 1.0074 -1.1245
C -0.2285 2.1563 -0.8996
H -1.6395 -1.5480 1.3882
H -0.9944 -2.6497 0.1706
H -2.4396 -1.6972 -0.1735
H -0.4963 -0.6878 -1.3240
H 1.8375 -0.6973 -1.5256
H 4.0749 -0.6704 -0.4735
H 2.4669 -0.4282 3.2922
H 0.1615 -0.4319 2.4134
H -3.1781 2.0050 -1.2487
H -3.5462 0.3606 -0.7448
H -2.4282 0.6412 -2.0986
H 0.7399 2.2112 -0.4050
H -0.0907 1.7790 -1.9149
H -0.6407 3.1635 -0.9503

Rotational constants (GHz): 1.897, 0.593, 0.544